Conformers (calculated, isolated molecules, atoms numbered as in the SMILES, hydrogens last, machine-learned potential, ±0.1 kcal/mol)

N#CCC[C@@H](Br)OC(F)(F)F:

conformer,shape,ΔE (kcal/mol)
1,C2-C3-C4-C5 -62°; C3-C4-C5-Br6 176°; C4-C5-O7-C8 144°; C5-O7-C8-F9 177°,0.00
2,C2-C3-C4-C5 57°; C3-C4-C5-Br6 61°; C4-C5-O7-C8 145°; C5-O7-C8-F9 -62°,0.17
3,C2-C3-C4-C5 -178°; C3-C4-C5-Br6 -65°; C4-C5-O7-C8 145°; C5-O7-C8-F9 -63°,0.41
4,C2-C3-C4-C5 -177°; C3-C4-C5-Br6 176°; C4-C5-O7-C8 144°; C5-O7-C8-F9 178°,0.79

N#CCCC[C@@H](Br)C(N)=O:

conformer,shape,ΔE (kcal/mol)
1,C2-C3-C4-C5 -52°; C3-C4-C5-C6 -56°; C4-C5-C6-Br7 -179°; C5-C6-C8-N9 -87°; C6-C8-N9-H18 -19°,0.00
2,C2-C3-C4-C5 -61°; C3-C4-C5-C6 -176°; C4-C5-C6-Br7 -67°; C5-C6-C8-N9 -132°; C6-C8-N9-H18 -177°,0.52
3,C2-C3-C4-C5 72°; C3-C4-C5-C6 -70°; C4-C5-C6-Br7 180°; C5-C6-C8-N9 137°; C6-C8-N9-H18 -17°,0.90
4,C2-C3-C4-C5 -178°; C3-C4-C5-C6 -176°; C4-C5-C6-Br7 -66°; C5-C6-C8-N9 -124°; C6-C8-N9-H18 -179°,0.93
5,C2-C3-C4-C5 62°; C3-C4-C5-C6 179°; C4-C5-C6-Br7 170°; C5-C6-C8-N9 171°; C6-C8-N9-H18 22°,1.22

N#CCCC[C@@H](Br)C1CC1:

conformer,shape,ΔE (kcal/mol)
1,C2-C3-C4-C5 51°; C3-C4-C5-C6 50°; C4-C5-C6-Br7 58°; C5-C6-C8-C9 87°,0.00
2,C2-C3-C4-C5 173°; C3-C4-C5-C6 55°; C4-C5-C6-Br7 57°; C5-C6-C8-C9 89°,1.72
3,C2-C3-C4-C5 63°; C3-C4-C5-C6 -177°; C4-C5-C6-Br7 176°; C5-C6-C8-C9 93°,1.96
4,C2-C3-C4-C5 177°; C3-C4-C5-C6 175°; C4-C5-C6-Br7 -68°; C5-C6-C8-C9 84°,2.03
5,C2-C3-C4-C5 -60°; C3-C4-C5-C6 179°; C4-C5-C6-Br7 65°; C5-C6-C8-C9 -155°,2.11

N#CCCC[C@@H](Br)c1ccc([N+](=O)[O-])cc1:

conformer,shape,ΔE (kcal/mol)
1,C2-C3-C4-C5 51°; C3-C4-C5-C6 50°; C4-C5-C6-Br7 57°; C5-C6-C8-C9 -67°; C10-C11-N12-O13 1°,0.00
2,C2-C3-C4-C5 69°; C3-C4-C5-C6 -77°; C4-C5-C6-Br7 179°; C5-C6-C8-C9 123°; C10-C11-N12-O13 2°,0.53
3,C2-C3-C4-C5 -61°; C3-C4-C5-C6 177°; C4-C5-C6-Br7 64°; C5-C6-C8-C9 118°; C10-C11-N12-O13 -180°,0.66
4,C2-C3-C4-C5 -62°; C3-C4-C5-C6 177°; C4-C5-C6-Br7 176°; C5-C6-C8-C9 130°; C10-C11-N12-O13 0°,0.75
5,C2-C3-C4-C5 63°; C3-C4-C5-C6 -178°; C4-C5-C6-Br7 177°; C5-C6-C8-C9 120°; C10-C11-N12-O13 -179°,0.95

N#CCCC[C@@H](Br)c1ccco1:

conformer,shape,ΔE (kcal/mol)
1,C2-C3-C4-C5 52°; C3-C4-C5-C6 50°; C4-C5-C6-Br7 55°; C5-C6-C8-C9 132°,0.00
2,C2-C3-C4-C5 -61°; C3-C4-C5-C6 178°; C4-C5-C6-Br7 63°; C5-C6-C8-C9 136°,0.47
3,C2-C3-C4-C5 63°; C3-C4-C5-C6 -179°; C4-C5-C6-Br7 177°; C5-C6-C8-C9 134°,0.49
4,C2-C3-C4-C5 72°; C3-C4-C5-C6 -72°; C4-C5-C6-Br7 179°; C5-C6-C8-C9 128°,0.50
5,C2-C3-C4-C5 -54°; C3-C4-C5-C6 -57°; C4-C5-C6-Br7 -178°; C5-C6-C8-C9 133°,0.56

N#CCCC[C@@H](Cl)Br:

conformer,shape,ΔE (kcal/mol)
1,C2-C3-C4-C5 -59°; C3-C4-C5-C6 -176°; C4-C5-C6-Cl7 -59°,0.00
2,C2-C3-C4-C5 53°; C3-C4-C5-C6 54°; C4-C5-C6-Cl7 56°,0.05
3,C2-C3-C4-C5 -63°; C3-C4-C5-C6 176°; C4-C5-C6-Cl7 61°,0.12
4,C2-C3-C4-C5 -179°; C3-C4-C5-C6 179°; C4-C5-C6-Cl7 64°,0.71
5,C2-C3-C4-C5 -179°; C3-C4-C5-C6 -177°; C4-C5-C6-Cl7 -60°,0.77